Calculated reaction enthalpies from bond strengths (gas phase, 298.15 K, bond dissociation enthalpies in kcal/mol, ±0.6 kcal/mol)

COC(=O)CC(=O)SCCC(=O)O + chlorine (ClCl) → COC(=O)CC(=O)SCCCl + O=C(O)Cl
Broken: C-C in COC(=O)CC(=O)SCCC(=O)O 92.8, Cl-Cl in chlorine (ClCl) 57.8
Formed: C-Cl in COC(=O)CC(=O)SCCCl 84.1, C-Cl in O=C(O)Cl 84.1
ΔH = 150.6 - 168.2 = -17.6 kcal/mol

COC(=O)CSC(=O)CC(F)F + hydrogen peroxide (OO) → O=C(O)CSC(=O)CC(F)F + methyl hydroperoxide (COO)
Broken: C-O in COC(=O)CSC(=O)CC(F)F 99.7, O-O in hydrogen peroxide (OO) 50.1
Formed: C-O in O=C(O)CSC(=O)CC(F)F 108.3, O-O in methyl hydroperoxide (COO) 44.1
ΔH = 149.8 - 152.4 = -2.6 kcal/mol

COC(=O)CSC(=O)Cc1ccc(C)cc1 + hydrogen ([H][H]) → Cc1ccc(C)cc1 + COC(=O)CSC=O
Broken: C-C in COC(=O)CSC(=O)Cc1ccc(C)cc1 71.5, H-H in hydrogen ([H][H]) 104.1
Formed: C-H in Cc1ccc(C)cc1 89.2, C-H in COC(=O)CSC=O 88.2
ΔH = 175.6 - 177.4 = -1.8 kcal/mol

COCSC(=O)Cc1ccc(F)cc1 + hydrogen chloride (Cl) → COCSC(=O)C(Cl)c1ccc(F)cc1 + hydrogen ([H][H])
Broken: C-H in COCSC(=O)Cc1ccc(F)cc1 83.7, Cl-H in hydrogen chloride (Cl) 103.0
Formed: C-Cl in COCSC(=O)C(Cl)c1ccc(F)cc1 64.0, H-H in hydrogen ([H][H]) 104.1
ΔH = 186.7 - 168.1 = 18.6 kcal/mol